Electron affinities of radicals (calculated, gas phase, 298.15 K, ±0.5 kcal/mol):

radical: anion | electron affinity (kcal/mol)
COOC(=O)[CH]F: COOC(=O)[CH-]F | 46.5
COOC(=O)[CH]N: COOC(=O)[CH-]N | 29.9
COOC(=O)C[NH]: COOC(=O)C[NH-] | 32.1
COOC(=O)[CH]OC(F)(F)F: COOC(=O)[CH-]OC(F)(F)F | 55.3
COOC(=O)[CH]S: COOC(=O)[CH-]S | 44.6
COOC(=O)C[S]: COOC(=O)C[S-] | 60.2
COOC(=O)[CH]S(C)=O: COOC(=O)[CH-]S(C)=O | 65.1
[CH2]S(=O)CC(=O)OOC: [CH2-]S(=O)CC(=O)OOC | 51.5
COOC(=O)[CH]SC: COOC(=O)[CH-]SC | 45.9
COOC(=O)[CH]c1ccc(Cl)cc1: COOC(=O)[CH-]c1ccc(Cl)cc1 | 54.8
COOC(=O)[CH]c1ccc(F)cc1: COOC(=O)[CH-]c1ccc(F)cc1 | 52.0
COOC(=O)[CH]c1ccc(N)cc1: COOC(=O)[CH-]c1ccc(N)cc1 | 43.9
COOC(=O)Cc1ccc([NH])cc1: COOC(=O)Cc1ccc([NH-])cc1 | 45.3
COOC(=O)[CH]c1ccco1: COOC(=O)[CH-]c1ccco1 | 46.0
COOC(=O)[CH]c1ccncc1: COOC(=O)[CH-]c1ccncc1 | 60.7
[CH2]C(=O)OOC: [CH2-]C(=O)OOC | 46.4